Bonds broken and formed (calculated, gas phase, 298.15 K, bond dissociation enthalpies in kJ/mol, ±2 kJ/mol)

CN(C)c1ccc(-c2ccccc2)nn1 + ClCl (chlorine) → Clc1ccccc1 (chlorobenzene) + CN(C)c1ccc(Cl)nn1
Broken: C-C in CN(C)c1ccc(-c2ccccc2)nn1 486, Cl-Cl in ClCl (chlorine) 242
Formed: C-Cl in Clc1ccccc1 (chlorobenzene) 405, C-Cl in CN(C)c1ccc(Cl)nn1 392
ΔH = 728 - 797 = -69 kJ/mol

CC1CCCC(c2ccccc2)C1 + S (hydrogen sulfide) → SC1CCCC(c2ccccc2)C1 + C (methane)
Broken: C-C in CC1CCCC(c2ccccc2)C1 374, S-H in S (hydrogen sulfide) 380
Formed: C-S in SC1CCCC(c2ccccc2)C1 314, C-H in C (methane) 438
ΔH = 754 - 752 = 2 kJ/mol

C=CCOCC=CC + Cl (hydrogen chloride) → C=CCl (vinyl chloride) + CC=CCOC
Broken: C-C in C=CCOCC=CC 404, Cl-H in Cl (hydrogen chloride) 431
Formed: C-Cl in C=CCl (vinyl chloride) 396, C-H in CC=CCOC 402
ΔH = 835 - 798 = 37 kJ/mol

CC(C)c1cnc(C(C)C)cn1 + [H][H] (hydrogen) → CC(C)c1cnccn1 + CCC (propane)
Broken: C-C in CC(C)c1cnc(C(C)C)cn1 412, H-H in [H][H] (hydrogen) 435
Formed: C-H in CC(C)c1cnccn1 451, C-H in CCC (propane) 412
ΔH = 847 - 863 = -16 kJ/mol